Geometry and vibrations (calculated, isolated molecules, Å, at the energy minimum)

O=C(N[C@@H]1CCOc2conc21)[C@H]1CC[C@@H]([N+](=O)[O-])CNC1, C13H18N4O5:

40
O=C(N[C@@H]1CCOc2conc21)[C@H]1CC[C@@H]([N+](=O)[O-])CNC1
H 0.99 0.07 -2.39
H 0.22 0.62 3.73
H -0.84 -1.36 -0.41
C 0.42 -2.24 -3.75
H 0.69 3.63 3.58
C 0.13 -0.92 -0.67
C 0.45 2.72 4.12
C -0.39 1.73 1.99
N 1.10 -1.63 -4.95
O 1.55 0.74 0.33
N 1.04 -3.07 -1.52
C -0.56 -1.27 -3.11
H -3.80 3.29 4.75
O -3.80 2.51 2.83
C -1.71 2.15 2.54
C 0.53 1.51 3.20
O 1.63 -2.42 -5.72
O 1.13 -0.42 -5.05
C 0.02 -0.31 -2.07
H 1.50 -3.90 -1.19
H 1.14 2.62 4.96
H 1.55 1.38 2.86
H -1.04 -0.71 -3.91
N -0.54 0.55 1.15
N -2.86 2.03 1.94
O -0.85 2.87 4.72
H 2.31 -1.94 -2.78
H 2.18 -1.52 -0.63
C 0.46 0.19 0.31
H -0.11 -3.10 -4.16
C -3.18 2.90 3.97
H 1.13 -2.45 0.45
H -1.47 0.20 1.01
H 0.04 2.53 1.38
C 1.20 -2.00 -0.54
C 1.55 -2.73 -2.84
H 2.01 -3.60 -3.30
H -1.34 -1.88 -2.64
H -0.65 0.55 -2.01
C -1.85 2.69 3.84

Vibrational wavenumbers, cm⁻¹: 9, 25, 34, 48, 61, 72, 106, 122, 154, 161, 196, 209, 245, 259, 278, 292, 333, 344, 359, 372, 394, 447, 452, 458, 484, 488, 520, 589, 593, 601, 648, 670, 696, 723, 730, 743, 760, 789, 803, 845, 872, 898, 906, 912, 924, 935, 944, 953, 986, 1017, 1042, 1048, 1072, 1077, 1091, 1120, 1129, 1137, 1151, 1173, 1195, 1205, 1212, 1224, 1232, 1266, 1282, 1284, 1295, 1316, 1329, 1336, 1348, 1350, 1368, 1375, 1383, 1388, 1397, 1404, 1408, 1417, 1438, 1468, 1475, 1485, 1488, 1500, 1504, 1512, 1514, 1530, 1558, 1604, 1679, 1734, 2988, 2997, 3027, 3030, 3034, 3045, 3058, 3059, 3079, 3100, 3107, 3111, 3121, 3128, 3143, 3294, 3574, 3624
Zero-point energy: 8.897 eV
Entropy at 298.15 K (vibrations below 60 cm^-1 counted as 60): 599.7 J/(mol K)
Rotational constants (GHz): 0.754, 0.104, 0.098

CN(C)c1ccc2cc(S)oc2c1, C10H11NOS:

24
CN(C)c1ccc2cc(S)oc2c1
C -0.31 0.06 -1.47
H 1.22 -2.78 2.65
C -0.24 1.15 1.02
H -1.93 -0.21 -5.25
H 1.10 -1.07 3.91
N 0.42 -1.00 1.96
O -0.39 -0.32 -2.78
C 0.07 -0.77 -0.43
H 1.99 -2.20 1.16
C 1.04 -2.28 1.70
H 0.34 -1.80 -0.63
C -0.62 1.95 -0.05
C -1.00 1.85 -2.65
C -0.67 1.40 -1.33
C 0.86 -0.32 3.16
H -0.21 1.59 2.00
H -1.34 2.83 -2.96
H 0.37 -2.92 1.12
C -0.82 0.79 -3.47
H -0.87 2.99 0.13
C 0.10 -0.22 0.85
S -0.92 0.68 -5.20
H 1.75 0.30 2.99
H 0.08 0.31 3.56

Vibrational wavenumbers, cm⁻¹: 50, 79, 127, 142, 168, 176, 213, 246, 268, 295, 335, 368, 424, 444, 458, 510, 558, 607, 636, 649, 740, 750, 802, 831, 835, 841, 916, 944, 952, 962, 990, 1086, 1095, 1133, 1139, 1162, 1170, 1206, 1245, 1267, 1286, 1338, 1381, 1384, 1447, 1469, 1484, 1497, 1503, 1518, 1535, 1549, 1580, 1628, 1677, 2676, 2979, 2990, 3086, 3093, 3135, 3144, 3192, 3229, 3239, 3263
Zero-point energy: 5.153 eV
Entropy at 298.15 K (vibrations below 60 cm^-1 counted as 60): 455.3 J/(mol K)
Rotational constants (GHz): 2.160, 0.337, 0.294

C1C[C@@H]2C[C@@H]3C[C@@H]3C[C@@H]2S1, C9H14S:

24
C1C[C@@H]2C[C@@H]3C[C@@H]3C[C@@H]2S1
H 2.17 -0.73 0.62
C 0.01 -0.81 0.61
H 1.95 -0.90 -1.81
H 1.73 2.14 -1.28
H 0.32 -1.22 2.73
H 0.00 0.19 -2.94
C 0.30 0.59 -1.99
H -1.69 1.33 -1.59
C -1.78 -0.85 2.28
S -2.58 0.01 0.90
H -0.09 0.46 2.34
C -0.30 -0.58 2.09
C 1.48 -0.06 -1.31
H 0.08 -1.89 0.44
C 1.63 1.29 -1.94
H -1.48 -1.06 -0.94
H -0.51 1.76 -0.36
C 1.34 -0.17 0.19
H -2.17 -0.45 3.21
H 2.19 1.37 -2.86
C -0.82 0.96 -1.04
H 1.39 0.83 0.63
C -1.18 -0.29 -0.24
H -2.00 -1.92 2.24

Vibrational wavenumbers, cm⁻¹: 43, 146, 231, 254, 302, 351, 397, 428, 445, 529, 549, 589, 711, 739, 797, 821, 838, 870, 884, 910, 952, 975, 988, 1000, 1019, 1048, 1060, 1083, 1110, 1112, 1129, 1152, 1168, 1204, 1219, 1228, 1231, 1278, 1293, 1300, 1320, 1350, 1361, 1374, 1378, 1394, 1427, 1482, 1487, 1494, 1496, 1510, 3026, 3033, 3038, 3049, 3054, 3058, 3081, 3089, 3097, 3123, 3133, 3161, 3171, 3227
Zero-point energy: 5.815 eV
Entropy at 298.15 K (vibrations below 60 cm^-1 counted as 60): 382.4 J/(mol K)
Rotational constants (GHz): 2.486, 0.853, 0.691